Tautomeric equilibria (computed, isolated molecules, 298.15 K, ±1.5 kJ/mol)

tautomer A: tautomer B, ΔH (A to B) (kJ/mol), ΔG (A to B) (kJ/mol), B at equilibrium (%)
OC1=NC(=S)CC=N1: Oc1nccc(S)n1, -103.0, -101.9, >99
O=C1N=CCC(=S)N1: Oc1nccc(S)n1, -37.1, -34.1, >99
O=c1[nH]ccc(=S)[nH]1: Oc1nccc(S)n1, 37.6, 37.3, <1
Oc1nccc(=S)[nH]1: Oc1nccc(S)n1, -2.2, -3.4, 79
S=c1ccnc(Br)[nH]1: Sc1ccnc(Br)n1, -5.8, -7.1, 95
S=c1cc[nH]c(Br)n1: Sc1ccnc(Br)n1, -43.9, -43.6, >99
S=c1nccc(-c2ccccc2)[nH]1: Sc1nccc(-c2ccccc2)n1, -31.4, -31.7, >99
S=c1nc(-c2ccccc2)cc[nH]1: Sc1nccc(-c2ccccc2)n1, -27.3, -27.6, >99